Computed conformers (isolated molecules, atoms numbered as in the SMILES, hydrogens last, from a machine-learned potential, ±0.1 kcal/mol)

NC(=O)[C@@H]1CCC[C@H](c2ccccc2)C1

conformer	shape	ΔE (kcal/mol)
1	H16-N1-C2-O3 179°; N1-C2-C4-C5 -123°; C7-C8-C9-C10 116°; C2 on C4 equatorial; C9 on C8 equatorial	0.00
2	H16-N1-C2-O3 -171°; N1-C2-C4-C5 61°; C7-C8-C9-C10 -60°; C2 on C4 equatorial; C9 on C8 equatorial	1.44
3	H16-N1-C2-O3 178°; N1-C2-C4-C5 -64°; C7-C8-C9-C10 -62°	5.86
4	H16-N1-C2-O3 8°; N1-C2-C4-C5 -163°; C7-C8-C9-C10 114°	6.00

CC(=O)COC(=O)[C@@H]1C[C@@H]1[N+](=O)[O-]

conformer	shape	ΔE (kcal/mol)
1	C1-C2-C4-O5 171°; C2-C4-O5-C6 -71°; C4-O5-C6-O7 -4°; O5-C6-C8-C9 144°; C9-C10-N11-O12 149°	0.00
2	C1-C2-C4-O5 171°; C2-C4-O5-C6 -72°; C4-O5-C6-O7 -5°; O5-C6-C8-C9 -160°; C9-C10-N11-O12 -148°	0.85
3	C1-C2-C4-O5 0°; C2-C4-O5-C6 84°; C4-O5-C6-O7 -2°; O5-C6-C8-C9 -155°; C9-C10-N11-O12 36°	0.88
4	C1-C2-C4-O5 -173°; C2-C4-O5-C6 72°; C4-O5-C6-O7 6°; O5-C6-C8-C9 35°; C9-C10-N11-O12 -153°	1.13
5	C1-C2-C4-O5 -172°; C2-C4-O5-C6 72°; C4-O5-C6-O7 7°; O5-C6-C8-C9 -146°; C9-C10-N11-O12 26°	2.04

CC(=O)COC(=O)[C@@H]1C[C@H]1[N+](=O)[O-]

conformer	shape	ΔE (kcal/mol)
1	C1-C2-C4-O5 172°; C2-C4-O5-C6 -71°; C4-O5-C6-O7 -7°; O5-C6-C8-C9 -145°; C9-C10-N11-O12 32°	0.00
2	C1-C2-C4-O5 3°; C2-C4-O5-C6 81°; C4-O5-C6-O7 -2°; O5-C6-C8-C9 -151°; C9-C10-N11-O12 -149°	0.94
3	C1-C2-C4-O5 -19°; C2-C4-O5-C6 170°; C4-O5-C6-O7 -1°; O5-C6-C8-C9 -150°; C9-C10-N11-O12 33°	1.70
4	C1-C2-C4-O5 19°; C2-C4-O5-C6 -171°; C4-O5-C6-O7 1°; O5-C6-C8-C9 -147°; C9-C10-N11-O12 33°	1.74

C#CN1CCO[C@@H](C(C)C)C1

conformer	shape	ΔE (kcal/mol)
1	O6-C7-C8-C9 59°	0.00
2	O6-C7-C8-C9 62°	0.16
3	O6-C7-C8-C9 179°	0.26
4	O6-C7-C8-C9 -65°	0.68
5	O6-C7-C8-C9 -172°	1.68

C[Si](C)(C)/N=C/C=C\CC#N

conformer	shape	ΔE (kcal/mol)
1	C1-Si2-N5-C6 0°; N5-C6-C7-C8 -3°; C7-C8-C9-C10 -175°	0.00
2	C1-Si2-N5-C6 119°; N5-C6-C7-C8 178°; C7-C8-C9-C10 127°	0.41
3	C1-Si2-N5-C6 2°; N5-C6-C7-C8 180°; C7-C8-C9-C10 121°	0.41
4	C1-Si2-N5-C6 2°; N5-C6-C7-C8 10°; C7-C8-C9-C10 -94°	0.76
5	C1-Si2-N5-C6 -120°; N5-C6-C7-C8 -178°; C7-C8-C9-C10 65°	0.92

C[Si](C)(C)/N=C\C=C/CC#N

conformer	shape	ΔE (kcal/mol)
1	C1-Si2-N5-C6 65°; N5-C6-C7-C8 178°; C7-C8-C9-C10 -127°	0.00
2	C1-Si2-N5-C6 80°; N5-C6-C7-C8 179°; C7-C8-C9-C10 -129°	0.12
3	C1-Si2-N5-C6 10°; N5-C6-C7-C8 69°; C7-C8-C9-C10 -126°	1.53